**Computed bonds broken and formed (gas phase, 298.15 K, bond dissociation enthalpies in kJ/mol, from a machine-learned potential, ±2 kJ/mol)**

COC(=O)C(=O)CS + hydrogen peroxide (OO) → OCS + COC(=O)C(=O)O: ΔH -288.8 kJ/mol
  broken: C-C in COC(=O)C(=O)CS 326.8, O-O in hydrogen peroxide (OO) 209.5
  formed: C-O in OCS 372.7, C-O in COC(=O)C(=O)O 452.4

FCCCF + hydrogen bromide (Br) → FCCBr + fluoromethane (CF): ΔH 38.5 kJ/mol
  broken: C-C in FCCCF 389.3, Br-H in hydrogen bromide (Br) 364.7
  formed: C-Br in FCCBr 292.8, C-H in fluoromethane (CF) 422.7

CC(O)CCl + hydrogen peroxide (OO) → water (O) + OCC(O)CCl: ΔH -259.3 kJ/mol
  broken: H-C in CC(O)CCl 430.1, O-O in hydrogen peroxide (OO) 209.5
  formed: H-O in water (O) 496.4, C-O in OCC(O)CCl 402.5

C=CC(N=C=O)C1CO1 + ammonia (N) → C=CC(N)N=C=O + ethylene oxide (C1CO1): ΔH 42.0 kJ/mol
  broken: C-C in C=CC(N=C=O)C1CO1 322.4, N-H in ammonia (N) 448.6
  formed: C-N in C=CC(N)N=C=O 294.2, C-H in ethylene oxide (C1CO1) 434.8